Isomers of C11H11N3O (computed, gas phase, 298.15 K, from a machine-learned potential, ±0.7 kcal/mol)

isomer: ΔH relative to the lowest isomer listed (kcal/mol)
NC(=O)c1nc(Cc2ccccc2)c[nH]1: 0.0
CC(=O)Nc1nc(-c2ccccc2)c[nH]1: 0.9
CC(=O)Nc1c[nH]c(-c2ccccc2)n1: 3.4